# Conformers, calculated (gas phase, atoms numbered as in the SMILES, hydrogens last, machine-learned potential, ±0.004 eV)

## CN(Cc1ccccc1)C(=O)CCl

conformer: shape | ΔE (eV)
- 1: C1-N2-C3-C4 69°; N2-C3-C4-C5 60°; C1-N2-C10-O11 -172°; N2-C10-C12-Cl13 -75° | 0.000
- 2: C1-N2-C3-C4 -72°; N2-C3-C4-C5 108°; C1-N2-C10-O11 172°; N2-C10-C12-Cl13 74° | 0.001
- 3: C1-N2-C3-C4 74°; N2-C3-C4-C5 63°; C1-N2-C10-O11 -173°; N2-C10-C12-Cl13 64° | 0.001
- 4: C1-N2-C3-C4 75°; N2-C3-C4-C5 -107°; C1-N2-C10-O11 -172°; N2-C10-C12-Cl13 66° | 0.002
- 5: C1-N2-C3-C4 -86°; N2-C3-C4-C5 175°; C1-N2-C10-O11 -2°; N2-C10-C12-Cl13 76° | 0.016

## ClCOCOC[C@@H]1CO1

- 1: Cl1-C2-O3-C4 -69°; C2-O3-C4-O5 -59°; O3-C4-O5-C6 -67°; C4-O5-C6-C7 145°; O5-C6-C7-C8 15° | 0.000
- 2: Cl1-C2-O3-C4 -74°; C2-O3-C4-O5 -64°; O3-C4-O5-C6 -73°; C4-O5-C6-C7 -83°; O5-C6-C7-C8 151° | 0.016
- 3: Cl1-C2-O3-C4 -72°; C2-O3-C4-O5 -61°; O3-C4-O5-C6 -74°; C4-O5-C6-C7 75°; O5-C6-C7-C8 136° | 0.044
- 4: Cl1-C2-O3-C4 73°; C2-O3-C4-O5 65°; O3-C4-O5-C6 70°; C4-O5-C6-C7 -176°; O5-C6-C7-C8 -94° | 0.049
- 5: Cl1-C2-O3-C4 -95°; C2-O3-C4-O5 60°; O3-C4-O5-C6 71°; C4-O5-C6-C7 95°; O5-C6-C7-C8 22° | 0.069

## CC(=O)O[C@@H]1CCCC[C@H]1O

- 1: C1-C2-O4-C5 178°; C2-O4-C5-C6 -81°; C9-C10-O11-H25 176°; O4 on C5 equatorial; O11 on C10 equatorial | 0.000
- 2: C1-C2-O4-C5 -179°; C2-O4-C5-C6 -86°; C9-C10-O11-H25 -60°; O4 on C5 equatorial; O11 on C10 equatorial | 0.094
- 3: C1-C2-O4-C5 -177°; C2-O4-C5-C6 61°; C9-C10-O11-H25 174°; O4 on C5 equatorial; O11 on C10 equatorial | 0.145
- 4: C1-C2-O4-C5 178°; C2-O4-C5-C6 69°; C9-C10-O11-H25 -66°; O4 on C5 equatorial; O11 on C10 equatorial | 0.184
- 5: C1-C2-O4-C5 177°; C2-O4-C5-C6 -167°; C9-C10-O11-H25 170°; hydrogen bond O11-H···O3 1.94 Å | 0.184

## C(=N/[C@@]12CCCCC[C@H]1CSCC2)/c1cccc2cn[nH]c12

- 1: C1-N2-C3-C4 74°; N2-C1-C14-C15 -72°; N2 on C3 axial; C4 on C3 equatorial; C8 on C9 equatorial | 0.000
- 2: C1-N2-C3-C4 63°; N2-C1-C14-C15 91°; N2 on C3 axial; C4 on C3 equatorial; C8 on C9 equatorial | 0.006
- 3: C1-N2-C3-C4 60°; N2-C1-C14-C15 -87°; N2 on C3 axial; C4 on C3 equatorial; C8 on C9 equatorial | 0.008

## C=CC[C@@H](CCOC)C(=O)O

- 1: C1-C2-C3-C4 -5°; C2-C3-C4-C5 173°; C3-C4-C5-C6 -179°; C4-C5-C6-O7 61°; C5-C6-O7-C8 -177° | 0.000
- 2: C1-C2-C3-C4 112°; C2-C3-C4-C5 178°; C3-C4-C5-C6 -169°; C4-C5-C6-O7 -64°; C5-C6-O7-C8 174° | 0.006
- 3: C1-C2-C3-C4 -117°; C2-C3-C4-C5 179°; C3-C4-C5-C6 -177°; C4-C5-C6-O7 63°; C5-C6-O7-C8 -174° | 0.019
- 4: C1-C2-C3-C4 -117°; C2-C3-C4-C5 68°; C3-C4-C5-C6 -172°; C4-C5-C6-O7 -65°; C5-C6-O7-C8 173° | 0.019
- 5: C1-C2-C3-C4 112°; C2-C3-C4-C5 66°; C3-C4-C5-C6 -170°; C4-C5-C6-O7 -57°; C5-C6-O7-C8 -80° | 0.029

## C=CCC(=O)CSC

- 1: C1-C2-C3-C4 114°; C2-C3-C4-O5 95°; C3-C4-C6-S7 -82°; C4-C6-S7-C8 -69° | 0.000
- 2: C1-C2-C3-C4 126°; C2-C3-C4-O5 15°; C3-C4-C6-S7 81°; C4-C6-S7-C8 67° | 0.007
- 3: C1-C2-C3-C4 128°; C2-C3-C4-O5 20°; C3-C4-C6-S7 80°; C4-C6-S7-C8 67° | 0.007
- 4: C1-C2-C3-C4 128°; C2-C3-C4-O5 47°; C3-C4-C6-S7 -70°; C4-C6-S7-C8 -67° | 0.033
- 5: C1-C2-C3-C4 -14°; C2-C3-C4-O5 102°; C3-C4-C6-S7 -83°; C4-C6-S7-C8 -68° | 0.037